**Calculated conformers (isolated molecules, atoms numbered as in the SMILES, hydrogens last, ±0.004 eV)**

CC(=O)Nc1cc(N(C)c2nnno2)c(C#N)c(CC(F)(F)F)n1

| conformer | shape | relative energy (eV) |
| --- | --- | --- |
| 1 | C1-C2-N4-C5 -178°; C2-N4-C5-C6 -2°; C6-C7-N8-C9 129°; C7-N8-C10-N11 172°; C15-C18-C19-C20 90° | 0.000 |
| 2 | C1-C2-N4-C5 178°; C2-N4-C5-C6 -3°; C6-C7-N8-C9 129°; C7-N8-C10-N11 173°; C15-C18-C19-C20 -94° | 0.021 |
| 3 | C1-C2-N4-C5 -179°; C2-N4-C5-C6 3°; C6-C7-N8-C9 -36°; C7-N8-C10-N11 0°; C15-C18-C19-C20 -95° | 0.025 |
| 4 | C1-C2-N4-C5 179°; C2-N4-C5-C6 4°; C6-C7-N8-C9 -33°; C7-N8-C10-N11 -1°; C15-C18-C19-C20 91° | 0.041 |
| 5 | C1-C2-N4-C5 178°; C2-N4-C5-C6 -5°; C6-C7-N8-C9 32°; C7-N8-C10-N11 1°; C15-C18-C19-C20 -91° | 0.042 |

CC(C)CC(=O)OCOc1ccccc1

| conformer | shape | relative energy (eV) |
| --- | --- | --- |
| 1 | C1-C2-C4-C5 -179°; C2-C4-C5-O6 120°; C4-C5-O7-C8 169°; C5-O7-C8-O9 -77°; O7-C8-O9-C10 -69° | 0.000 |
| 2 | C1-C2-C4-C5 -67°; C2-C4-C5-O6 -18°; C4-C5-O7-C8 174°; C5-O7-C8-O9 -82°; O7-C8-O9-C10 -75° | 0.026 |
| 3 | C1-C2-C4-C5 -171°; C2-C4-C5-O6 23°; C4-C5-O7-C8 178°; C5-O7-C8-O9 -81°; O7-C8-O9-C10 -72° | 0.026 |
| 4 | C1-C2-C4-C5 174°; C2-C4-C5-O6 -58°; C4-C5-O7-C8 176°; C5-O7-C8-O9 -87°; O7-C8-O9-C10 -75° | 0.046 |
| 5 | C1-C2-C4-C5 178°; C2-C4-C5-O6 117°; C4-C5-O7-C8 177°; C5-O7-C8-O9 -178°; O7-C8-O9-C10 75° | 0.058 |

C[S@](=O)[C@@H]1CC[C@H](S(C)(=O)=O)C1=O

| conformer | shape | relative energy (eV) |
| --- | --- | --- |
| 1 | C1-S2-C4-C5 60°; C6-C7-S8-C9 176° | 0.000 |
| 2 | C1-S2-C4-C5 -177°; C6-C7-S8-C9 -81° | 0.004 |
| 3 | C1-S2-C4-C5 -168°; C6-C7-S8-C9 -148° | 0.021 |
| 4 | C1-S2-C4-C5 -55°; C6-C7-S8-C9 178° | 0.117 |

C[S@](=O)[C@@H]1CC[C@@H](S(C)(=O)=O)C1=O

| conformer | shape | relative energy (eV) |
| --- | --- | --- |
| 1 | C1-S2-C4-C5 -179°; C6-C7-S8-C9 -177° | 0.000 |
| 2 | C1-S2-C4-C5 -177°; C6-C7-S8-C9 -179° | 0.096 |
| 3 | C1-S2-C4-C5 65°; C6-C7-S8-C9 -177° | 0.133 |
| 4 | C1-S2-C4-C5 -180°; C6-C7-S8-C9 -70° | 0.175 |